A relaxed molecule, calculated positions (Å). Atoms in no particular order

{"atoms": ["H", "H", "H", "C", "H", "S", "C", "O", "H", "C", "C", "H", "H", "C", "H", "H", "C", "H", "C", "C", "C"],
 "positions": [[-0.082, 2.617, -0.819], [2.443, 0.722, 2.574], [1.749, 1.732, 0.585], [-0.719, 0.706, 0.968], [0.081, 1.514, -2.296], [-0.849, -1.066, -2.712], [-0.612, -1.963, -0.334], [2.321, 1.673, 2.589], [-0.259, 1.395, 2.883], [0.056, 1.356, 1.847], [-0.464, 0.57, -0.477], [-1.615, 0.218, 1.336], [-0.774, -4.119, -0.814], [-0.129, 1.624, -1.241], [1.287, 3.088, 1.611], [-1.036, -3.415, -3.33], [-0.626, -0.779, -1.027], [-0.48, -2.012, 0.736], [-0.766, -3.102, -1.17], [-0.902, -2.762, -2.485], [1.377, 2.002, 1.575]]}

Bonds of each atom but hydrogen, with their lengths:
C4: C10 1.340, C11 1.474, H12 1.085
S6: C17 1.724, C20 1.712
C7: C17 1.372, H18 1.079, C19 1.421
O8: H2 0.959, C21 1.424
C10: C4 1.340, H9 1.084, C21 1.495
C11: C4 1.474, C14 1.344, C17 1.466
C14: H1 1.080, H5 1.081, C11 1.344
C17: S6 1.724, C7 1.372, C11 1.466
C19: C7 1.421, H13 1.078, C20 1.365
C20: S6 1.712, H16 1.076, C19 1.365
C21: H3 1.092, O8 1.424, C10 1.495, H15 1.090

Double bonds: C4=C10, C11=C14
Aromatic bonds: S6:C17, S6:C20, C7:C17, C7:C19, C19:C20

SMILES: C=C(/C=C\CO)c1cccs1

Atoms in the order of the SMILES: C14, C11, C4, C10, C21, O8, C17, C7, C19, C20, S6